Conformers, computed (isolated molecules, atoms numbered as in the SMILES, hydrogens last, from a machine-learned potential, ±0.1 kcal/mol):

C=C[C@@H](N/C=C\OC(F)(F)F)[S@](C)=O

conformer  shape                                                                                                                         ΔE (kcal/mol)
1          C1-C2-C3-N4 7°; C2-C3-N4-C5 -173°; C3-N4-C5-C6 -156°; C5-C6-O7-C8 -174°; C6-O7-C8-F9 -61°                                     0.00
2          C1-C2-C3-N4 143°; C2-C3-N4-C5 -65°; C3-N4-C5-C6 -149°; C5-C6-O7-C8 -144°; C6-O7-C8-F9 60°; hydrogen bond N4-H···O14 2.21 Å    0.00
3          C1-C2-C3-N4 143°; C2-C3-N4-C5 -65°; C3-N4-C5-C6 -148°; C5-C6-O7-C8 -153°; C6-O7-C8-F9 -179°; hydrogen bond N4-H···O14 2.21 Å  0.04
4          C1-C2-C3-N4 8°; C2-C3-N4-C5 -90°; C3-N4-C5-C6 152°; C5-C6-O7-C8 133°; C6-O7-C8-F9 -62°                                        0.77
5          C1-C2-C3-N4 122°; C2-C3-N4-C5 -69°; C3-N4-C5-C6 148°; C5-C6-O7-C8 -143°; C6-O7-C8-F9 62°                                      1.48

Cc1cc2c(N)nncc2cc1NCc1ncncn1

conformer  shape                                                                               ΔE (kcal/mol)
1          C4-C5-N6-H25 -40°; C11-C12-N13-C14 13°; C12-N13-C14-C15 167°; N13-C14-C15-N16 172°  0.00
2          C4-C5-N6-H25 39°; C11-C12-N13-C14 -17°; C12-N13-C14-C15 -61°; N13-C14-C15-N16 -39°  0.50
3          C4-C5-N6-H25 170°; C11-C12-N13-C14 18°; C12-N13-C14-C15 61°; N13-C14-C15-N16 -140°  0.55